## Reaction enthalpies from bond strengths (computed, isolated molecules, 298.15 K, bond dissociation enthalpies in kJ/mol, ±2 kJ/mol)

CC(=O)ON=CCC(=O)O + C -> COC(=O)CC=NOC(C)=O + [H][H]
Broken: O-H in CC(=O)ON=CCC(=O)O 466.4, C-H in C 438.0
Formed: O-C in COC(=O)CC=NOC(C)=O 372.6, H-H in [H][H] 435.4
ΔH = 904.4 - 808.0 = 96.4 kJ/mol

CC(C)(C)C(=O)C(=O)S + ClCl -> CC(C)(C)Cl + O=C(S)C(=O)Cl
Broken: C-C in CC(C)(C)C(=O)C(=O)S 347.7, Cl-Cl in ClCl 242.0
Formed: C-Cl in CC(C)(C)Cl 357.3, C-Cl in O=C(S)C(=O)Cl 341.4
ΔH = 589.7 - 698.7 = -109.0 kJ/mol

CC(C)CCC(C)C=O + Br -> CC(C=O)CBr + CC(C)C
Broken: C-C in CC(C)CCC(C)C=O 371.8, Br-H in Br 364.7
Formed: C-Br in CC(C=O)CBr 296.2, C-H in CC(C)C 425.8
ΔH = 736.5 - 722.0 = 14.5 kJ/mol

NC(=O)COCB(O)O + Br -> OB(O)COCBr + NC=O
Broken: C-C in NC(=O)COCB(O)O 351.1, Br-H in Br 364.7
Formed: C-Br in OB(O)COCBr 289.8, C-H in NC=O 392.6
ΔH = 715.8 - 682.4 = 33.4 kJ/mol

CSCNC(=O)CNC(C)=O + O -> CC(=O)NCO + CSCNC=O
Broken: C-C in CSCNC(=O)CNC(C)=O 349.4, O-H in O 496.4
Formed: C-O in CC(=O)NCO 389.3, C-H in CSCNC=O 394.0
ΔH = 845.8 - 783.3 = 62.5 kJ/mol

C#CC=C(C)CC=C + Cl -> C#CC=C(C)C(Cl)C=C + [H][H]
Broken: C-H in C#CC=C(C)CC=C 314.5, Cl-H in Cl 431.1
Formed: C-Cl in C#CC=C(C)C(Cl)C=C 245.3, H-H in [H][H] 435.4
ΔH = 745.6 - 680.7 = 64.9 kJ/mol

CC#Cc1cc(Br)no1 + N -> CC#Cc1cc(N)no1 + Br
Broken: C-Br in CC#Cc1cc(Br)no1 347.1, N-H in N 448.6
Formed: C-N in CC#Cc1cc(N)no1 459.1, Br-H in Br 364.7
ΔH = 795.7 - 823.8 = -28.1 kJ/mol

CC(C)(C)CC(CCC(F)(F)F)C(C)(C)C + Cl -> CC(C)(C)C(Cl)CCC(F)(F)F + CC(C)(C)C
Broken: C-C in CC(C)(C)CC(CCC(F)(F)F)C(C)(C)C 347.0, Cl-H in Cl 431.1
Formed: C-Cl in CC(C)(C)C(Cl)CCC(F)(F)F 356.1, C-H in CC(C)(C)C 428.9
ΔH = 778.1 - 785.0 = -6.9 kJ/mol